Conformers (calculated, isolated molecules, atoms numbered as in the SMILES, hydrogens last, ±0.4 kJ/mol):

**C=C(N)/C=C/C(C)C**

| conformer | shape | relative energy (kJ/mol) |
| --- | --- | --- |
| 1 | C1-C2-N3-H11 142°; C1-C2-C4-C5 171°; C4-C5-C6-C7 -121° | 0.00 |
| 2 | C1-C2-N3-H11 14°; C1-C2-C4-C5 172°; C4-C5-C6-C7 2° | 1.26 |
| 3 | C1-C2-N3-H11 -142°; C1-C2-C4-C5 39°; C4-C5-C6-C7 118° | 9.13 |
| 4 | C1-C2-N3-H11 -142°; C1-C2-C4-C5 40°; C4-C5-C6-C7 -1° | 10.31 |
| 5 | C1-C2-N3-H11 153°; C1-C2-C4-C5 36°; C4-C5-C6-C7 119° | 12.88 |

**C=C(N)/C=C\C(C)C**

| conformer | shape | relative energy (kJ/mol) |
| --- | --- | --- |
| 1 | C1-C2-N3-H11 144°; C1-C2-C4-C5 -48°; C4-C5-C6-C7 110° | 0.00 |
| 2 | C1-C2-N3-H11 -15°; C1-C2-C4-C5 -160°; C4-C5-C6-C7 129° | 0.13 |
| 3 | C1-C2-N3-H11 -15°; C1-C2-C4-C5 70°; C4-C5-C6-C7 34° | 15.91 |
| 4 | C1-C2-N3-H11 -24°; C1-C2-C4-C5 -72°; C4-C5-C6-C7 -29° | 18.23 |

**C=C(N)/C=C/CF**

| conformer | shape | relative energy (kJ/mol) |
| --- | --- | --- |
| 1 | C1-C2-N3-H10 13°; C1-C2-C4-C5 170°; C4-C5-C6-F7 -124° | 0.00 |
| 2 | C1-C2-N3-H10 -141°; C1-C2-C4-C5 -172°; C4-C5-C6-F7 -122° | 1.14 |
| 3 | C1-C2-N3-H10 -14°; C1-C2-C4-C5 38°; C4-C5-C6-F7 -123° | 9.50 |
| 4 | C1-C2-N3-H10 155°; C1-C2-C4-C5 36°; C4-C5-C6-F7 1° | 13.34 |

**C=C(N)/C=C/CO**

| conformer | shape | relative energy (kJ/mol) |
| --- | --- | --- |
| 1 | C1-C2-N3-H10 142°; C1-C2-C4-C5 172°; C4-C5-C6-O7 119°; C5-C6-O7-H16 -53° | 0.00 |
| 2 | C1-C2-N3-H10 13°; C1-C2-C4-C5 170°; C4-C5-C6-O7 -3°; C5-C6-O7-H16 178° | 4.05 |
| 3 | C1-C2-N3-H10 -141°; C1-C2-C4-C5 -171°; C4-C5-C6-O7 126°; C5-C6-O7-H16 171° | 4.56 |
| 4 | C1-C2-N3-H10 140°; C1-C2-C4-C5 169°; C4-C5-C6-O7 -119°; C5-C6-O7-H16 -67° | 6.00 |
| 5 | C1-C2-N3-H10 -14°; C1-C2-C4-C5 39°; C4-C5-C6-O7 5°; C5-C6-O7-H16 61° | 10.46 |

**C=C(N)/C=C/Cl**

| conformer | shape | relative energy (kJ/mol) |
| --- | --- | --- |
| 1 | C1-C2-N3-H9 -11°; C1-C2-C4-C5 -169° | 0.00 |
| 2 | C1-C2-N3-H9 -142°; C1-C2-C4-C5 42° | 8.34 |
| 3 | C1-C2-N3-H9 157°; C1-C2-C4-C5 41° | 12.25 |
| 4 | C1-C2-N3-H9 119°; C1-C2-C4-C5 -180° | 20.85 |

**C=C(N)/C=C/N(C)C**

| conformer | shape | relative energy (kJ/mol) |
| --- | --- | --- |
| 1 | C1-C2-N3-H11 -11°; C1-C2-C4-C5 -168°; C4-C5-N6-C7 -8° | 0.00 |
| 2 | C1-C2-N3-H11 -12°; C1-C2-C4-C5 36°; C4-C5-N6-C7 -8° | 5.69 |
| 3 | C1-C2-N3-H11 -12°; C1-C2-C4-C5 40°; C4-C5-N6-C7 150° | 8.62 |
| 4 | C1-C2-N3-H11 -28°; C1-C2-C4-C5 -39°; C4-C5-N6-C7 -10° | 13.18 |